# Reaction energies (computed, gas phase, 298.15 K, from a machine-learned potential, ±0.6 kcal/mol)

reaction: reaction enthalpy (kcal/mol) | ΔG (kcal/mol)
- Cc1cccnc1Br + nitric acid, O[N+](=O)[O-] -> Cc1cc([N+](=O)[O-])cnc1Br + water, O: -27.6 | -26.4
- Cc1cccnc1Br + chlorine, ClCl -> Cc1ccc(Cl)nc1Br + hydrogen chloride, Cl: -29.9 | -29.4
- Cc1cccnc1C#N + nitric acid, O[N+](=O)[O-] -> Cc1c([N+](=O)[O-])ccnc1C#N + water, O: -23.8 | -22.0
- Cc1cccnc1C#N + chlorine, ClCl -> Cc1c(Cl)ccnc1C#N + hydrogen chloride, Cl: -28.6 | -27.8
- Cc1cccnc1CO + chlorine, ClCl -> Cc1cccnc1C(O)Cl + hydrogen chloride, Cl: -33.6 | -32.8
- Cc1cccnc1CO + chlorine, ClCl -> Cc1cc(Cl)cnc1CO + hydrogen chloride, Cl: -28.2 | -27.9
- Cc1cccnc1O + chlorine, ClCl -> Oc1ncccc1CCl + hydrogen chloride, Cl: -26.1 | -25.7
- Cc1cccnc1O + chlorine, ClCl -> Cc1ccc(Cl)nc1O + hydrogen chloride, Cl: -30.3 | -29.9
- Cc1ncccc1C=O + chlorine, ClCl -> Cc1nccc(Cl)c1C=O + hydrogen chloride, Cl: -26.6 | -26.3
- Cc1ncccc1C=O + chlorine, ClCl -> O=Cc1cccnc1CCl + hydrogen chloride, Cl: -25.7 | -25.3
- Cc1ncccc1CN + nitric acid, O[N+](=O)[O-] -> Cc1nc([N+](=O)[O-])ccc1CN + water, O: -30.0 | -28.7
- Cc1ncccc1CN + chlorine, ClCl -> Cc1ncc(Cl)cc1CN + hydrogen chloride, Cl: -29.0 | -28.6
- Cc1ncccc1O + chlorine, ClCl -> Cc1nccc(Cl)c1O + hydrogen chloride, Cl: -30.4 | -29.9
- Cc1ncccc1O + chlorine, ClCl -> Cc1nc(Cl)ccc1O + hydrogen chloride, Cl: -30.3 | -29.9
- Fc1cccnc1Br + chlorine, ClCl -> Fc1cc(Cl)cnc1Br + hydrogen chloride, Cl: -27.2 | -26.8
- Fc1cccnc1Br + nitric acid, O[N+](=O)[O-] -> O=[N+]([O-])c1cnc(Br)c(F)c1 + water, O: -26.0 | -24.7